Computed enthalpies of isomers (isolated molecules, 298.15 K)

**C15H30BClN2O3 (±1.3 kJ/mol)**

isomer: relative enthalpy (kJ/mol)
CN[C@@]1(Cl)CCC[C@@H]1[C@@H](N[C@@H]1CC[C@H]1OC)B(O)OC(C)C: 0
CN[C@@]1(Cl)CCC[C@@H]1[C@@H](N[C@@H]1CC[C@@H]1OC)B(O)OC(C)C: 10
CN[C@@]1(Cl)CCC[C@@H]1[C@@H](N[C@H]1CC[C@H]1OC)B(O)OC(C)C: 18
CN[C@@]1(Cl)CCC[C@@H]1[C@H](N[C@@H]1CC[C@H]1OC)B(O)OC(C)C: 23

**C8H12N2OS (±2 kJ/mol)**

CC(C)(C)c1csc(C(N)=O)n1: 0
CC(=O)Nc1csc(C(C)C)n1: 18
CC(=O)Nc1nc(C(C)C)cs1: 20
CCc1ncc(SC)c(OC)n1: 107
CC(=O)c1nnc(C(C)(C)C)s1: 124
CNc1nsc2c1CCOCC2: 139
N#CN1CC[C@@H]2[C@H](C1)SC[C@@H]2O: 151
CC(C)(C)n1nc(C=O)cc1S: 156
CN(C)[C@@H](N)C(=O)c1cccs1: 157
CCOc1cccc(NN)c1S: 210
CC(C)(C)O/N=C\c1ccns1: 248
CN(c1ccon1)[C@@H]1CCSC1: 271

**C10H12O2 (±2 kJ/mol)**

O=C(O)CC1=C[C@@H]2C=CC[C@H]1C2: 0
COC(=O)C1=C[C@@H]2C=CC[C@H]1C2: 37
CC(=O)OC1=C[C@@H]2C=CC[C@H]1C2: 40
O[C@@H]1CC[C@H]1Oc1ccccc1: 69
CC(=O)[C@@H]1CC[C@H]1c1ccco1: 86
CC#CC1=CCC[C@@H]1C(=O)OC: 127
CC#C[C@@H]1CCC=C1OC(C)=O: 134
OC/C=C(\c1ccco1)C1CC1: 173
CO/C=C(/c1ccco1)C1CC1: 203
CC#C/C=C(\OC(C)=O)C1CC1: 211
CC#C/C=C(/C(=O)OC)C1CC1: 222
C#CC/C=C(/C(=O)OC)C1CC1: 256

**C10H14O5 (±1 kJ/mol)**

COC(=O)[C@@H]1C[C@@H](OC(C)=O)CCC1=O: 0
COC(=O)[C@@H]1C[C@H](OC(C)=O)CCC1=O: 3

**C9H14NOP (±0.9 kJ/mol)**

C=C(CC#N)CO/C=C/P(C)C: 0
C=C(CC#N)CO/C=C\P(C)C: 2

**C9H8O3 (±2 kJ/mol)**

O=CCOC(=O)c1ccccc1: 0
O=C(O)/C=C/Oc1ccccc1: 13
O=C(O)c1cccc([C@@H]2CO2)c1: 38
COC(=O)[C@@H]1C=C1c1ccco1: 256

**C5H12O2 (±1.4 kJ/mol)**

CCOCCCO: 0
CCCOCCO: 4
CC(C)(C)COO: 191
COOCC(C)C: 227

**C10H16O3 (±1 kJ/mol)**

CC(C)(C)[C@@H](C=O)/C=C/CC(=O)O: 0
CC(C)(C)[C@@H](C=O)/C=C\CC(=O)O: 4